# Computed reaction thermochemistry (gas phase, 298.15 K, ±0.6 kcal/mol)

reaction: type; heat of reaction (kcal/mol); Gibbs energy of reaction (kcal/mol)
Nc1cnco1 + carbon dioxide (O=C=O) = Nc1ocnc1C(=O)O: reverse of the loss of carbon dioxide; -1.6; 9.7